Computed reaction thermochemistry (isolated molecules, 298.15 K, machine-learned potential, ±0.03 eV):

reaction	type	heat of reaction (eV)	ΔG (eV)
COC(C)=NCC1CCC1 + ClCl → COC(C)=NC(Cl)C1CCC1 + Cl	chlorination of a saturated carbon	-1.452	-1.429
COC(C)=NCC1CO1 + [H][H] → COC(C)NCC1CO1	hydrogenation of the C=N bond	-0.538	-0.161
COC(C)=NCCC#N + ClCl → CC(=NCCC#N)OCCl + Cl	chlorination of a saturated carbon	-1.260	-1.227
COC(C)=NCCC(=O)O → CCN=C(C)OC + O=C=O	loss of carbon dioxide	-0.222	-0.720
COC(C)=NCCF + ClCl → COC(CCl)=NCCF + Cl	chlorination of a saturated carbon	-1.074	-1.040
COC(C)=NCCN + ClCl → COC(C)=NCC(N)Cl + Cl	chlorination of a saturated carbon	-1.593	-1.543
COC(C)=NCCc1ccccc1 + O[N+](=O)[O-] → COC(C)=NCCc1ccccc1[N+](=O)[O-] + O	nitration of the aromatic ring with nitric acid	-1.223	-1.140
COC(C)=NCF + ClCl → COC(CCl)=NCF + Cl	chlorination of a saturated carbon	-1.036	-1.009
COC(C)=NCN + [H][H] → COC(C)NCN	hydrogenation of the C=N bond	-0.557	-0.154
COC(C)=NCO + ClCl → COC(C)=NC(O)Cl + Cl	chlorination of a saturated carbon	-1.552	-1.499
COC(C)=NCOC(C)=O + [H][H] → COC(C)NCOC(C)=O	hydrogenation of the C=N bond	-0.577	-0.217
COC(C)=NCOC(F)(F)F + ClCl → COC(C)=NC(Cl)OC(F)(F)F + Cl	chlorination of a saturated carbon	-1.273	-1.237